## Computed conformers of CC(C)(CNN)c1ccc(CO/C=N\O)c(OCBr)c1 (gas phase, atoms numbered as in the SMILES, hydrogens last, ±0.004 eV)

conformer,shape,energy above the lowest (eV)
1,C1-C2-C4-N5 58°; C2-C4-N5-N6 178°; C4-N5-N6-H30 31°; C1-C2-C7-C8 -125°; C9-C10-C11-O12 -10°,0.000
2,C1-C2-C4-N5 -57°; C2-C4-N5-N6 -173°; C4-N5-N6-H30 158°; C1-C2-C7-C8 124°; C9-C10-C11-O12 -112°,0.027
3,C1-C2-C4-N5 -178°; C2-C4-N5-N6 175°; C4-N5-N6-H30 -34°; C1-C2-C7-C8 -122°; C9-C10-C11-O12 -95°,0.033
4,C1-C2-C4-N5 -178°; C2-C4-N5-N6 169°; C4-N5-N6-H30 55°; C1-C2-C7-C8 -119°; C9-C10-C11-O12 0°,0.065
5,C1-C2-C4-N5 63°; C2-C4-N5-N6 174°; C4-N5-N6-H30 64°; C1-C2-C7-C8 175°; C9-C10-C11-O12 -7°,0.121